Computed bond lengths and angles (isolated molecules, atoms numbered as in the SMILES, hydrogens last)

Cc1ccc([C@@H](NC(C)C)C(=O)O)cc1

bond	length (Å)
C1-C2	1.503
C2:C3	1.393
C3:C4	1.392
C4:C5	1.390
C5-C6	1.523
C6-N7	1.452
N7-C8	1.461
C8-C9	1.518
C8-C10	1.520
C6-C11	1.513
C11=O12	1.203
C11-O13	1.344
C5:C14	1.394
C14:C15	1.388
C15:C2	1.396

angle	value (degrees)
C1-C2-C3	121.0
C1-C2-C15	120.8
C3-C2-C15	118.2
C2-C3-C4	120.9
C3-C4-C5	120.7
C4-C5-C6	120.7
C4-C5-C14	118.8
C6-C5-C14	120.5
C5-C6-N7	115.8
C5-C6-C11	107.8
N7-C6-C11	107.4
C6-N7-C8	115.9
N7-C8-C9	107.9
N7-C8-C10	110.1

COC(=O)[C@@](Cl)(Cc1cccc(NO)c1)[C@@H](Cl)c1ccccn1

bond	length (Å)
C1-O2	1.436
O2-C3	1.321
C3=O4	1.207
C3-C5	1.531
C5-Cl6	1.782
C5-C7	1.544
C7-C8	1.506
C8:C9	1.395
C9:C10	1.388
C10:C11	1.391
C11:C12	1.390
C12-N13	1.415
N13-O14	1.423
C12:C15	1.395
C5-C16	1.541
C16-Cl17	1.787
C16-C18	1.507
C18:C19	1.392
C19:C20	1.387
C20:C21	1.389
C21:C22	1.388
C22:N23	1.336
C15:C8	1.392
N23:C18	1.337

angle	value (degrees)
C1-O2-C3	114.1
O2-C3-O4	124.9
O2-C3-C5	114.8
O4-C3-C5	120.2
C3-C5-Cl6	112.2
C3-C5-C7	107.5
C3-C5-C16	107.3
Cl6-C5-C7	109.3
Cl6-C5-C16	110.4
C7-C5-C16	110.0
C5-C7-C8	113.3
C7-C8-C9	120.9
C7-C8-C15	119.9
C9-C8-C15	119.2

COC(=O)[C@@](Cl)(Cc1cccc(NO)c1)[C@H](Cl)c1ccccn1

bond	length (Å)
C1-O2	1.432
O2-C3	1.339
C3=O4	1.196
C3-C5	1.537
C5-Cl6	1.777
C5-C7	1.539
C7-C8	1.506
C8:C9	1.396
C9:C10	1.389
C10:C11	1.390
C11:C12	1.391
C12-N13	1.413
N13-O14	1.423
C12:C15	1.394
C5-C16	1.548
C16-Cl17	1.784
C16-C18	1.511
C18:C19	1.391
C19:C20	1.387
C20:C21	1.388
C21:C22	1.388
C22:N23	1.335
C15:C8	1.391
N23:C18	1.336

angle	value (degrees)
C1-O2-C3	113.9
O2-C3-O4	124.8
O2-C3-C5	109.0
O4-C3-C5	126.3
C3-C5-Cl6	108.4
C3-C5-C7	110.5
C3-C5-C16	107.0
Cl6-C5-C7	109.9
Cl6-C5-C16	109.8
C7-C5-C16	111.2
C5-C7-C8	114.3
C7-C8-C9	120.8
C7-C8-C15	120.1
C9-C8-C15	119.1

C=C(C)C[C@@H](N)C#N

bond	length (Å)
C1=C2	1.336
C2-C3	1.501
C2-C4	1.508
C4-C5	1.538
C5-N6	1.452
C5-C7	1.481
C7#N8	1.157

angle	value (degrees)
C1-C2-C3	122.1
C1-C2-C4	120.5
C3-C2-C4	117.4
C2-C4-C5	114.0
C4-C5-N6	110.1
C4-C5-C7	111.5
N6-C5-C7	113.2
C5-C7-N8	178.2

C=C(C)C(=O)C(=O)O

bond	length (Å)
C1=C2	1.341
C2-C3	1.500
C2-C4	1.472
C4=O5	1.221
C4-C6	1.550
C6=O7	1.198
C6-O8	1.330

angle	value (degrees)
C1-C2-C3	123.0
C1-C2-C4	122.2
C3-C2-C4	114.8
C2-C4-O5	121.2
C2-C4-C6	123.5
O5-C4-C6	115.4
C4-C6-O7	125.9
C4-C6-O8	111.0
O7-C6-O8	123.1

N/C=C\[C@@H](O)CF

bond	length (Å)
N1-C2	1.384
C2=C3	1.342
C3-C4	1.497
C4-O5	1.427
C4-C6	1.513
C6-F7	1.397

angle	value (degrees)
N1-C2-C3	126.5
C2-C3-C4	124.7
C3-C4-O5	110.4
C3-C4-C6	109.8
O5-C4-C6	109.3
C4-C6-F7	108.8